## Computed electron affinities of radicals (gas phase, 298.15 K, machine-learned potential, ±0.5 kcal/mol)

radical	anion	electron affinity (kcal/mol)
CN(C)C1=C(Br)C(NN)=C[N]1	CN(C)c1[n-]cc(NN)c1Br	44.5
CN(C)c1[nH]cc([N]N)c1Br	CN(C)c1[nH]cc([N-]N)c1Br	17.3
CN(C)c1[nH]cc(N[NH])c1Br	CN(C)c1[nH]cc(N[NH-])c1Br	6.9